## Reaction thermochemistry (calculated, isolated molecules, 298.15 K, ±0.019 to 0.05 eV)

{"reaction": "CSc1nc(N(CCl)c2cc([Si](C)(C)C)nnn2)co1 + hydrogen chloride (Cl) = CSc1nc(N(C)c2cc([Si](C)(C)C)nnn2)co1 + chlorine (ClCl)", "type": "reverse of the chlorination of a saturated carbon", "reaction_enthalpy_ev": 1.231}
{"reaction": "CSc1nc(N(C)c2nnnc([Si](C)(C)C)c2Cl)co1 + hydrogen chloride (Cl) = CSc1nc(N(C)c2cc([Si](C)(C)C)nnn2)co1 + chlorine (ClCl)", "type": "reverse of the chlorination of the aromatic ring", "reaction_enthalpy_ev": 1.023}
{"reaction": "acetaldehyde (CC=O) + CC=S = O=CCC=S + methane (C)", "type": "reverse of the exchange of groups with methane", "reaction_enthalpy_ev": 0.002}
{"reaction": "COC(O)CC=S = O=CCC=S + methanol (CO)", "type": "reverse of the addition of methanol to the carbonyl group", "reaction_enthalpy_ev": 0.591}
{"reaction": "CC(=O)OC(C)C + methylcyclobutane (CC1CCC1) = CC(=O)OC(C)CC1CCC1 + methane (C)", "type": "reverse of the exchange of groups with methane", "reaction_enthalpy_ev": -0.133}
{"reaction": "CCC(C)CC(C)OC(C)=O = CC(=O)OC(C)CC1CCC1 + hydrogen ([H][H])", "type": "reverse of the opening of the four-membered ring with hydrogen", "reaction_enthalpy_ev": 1.431}
{"reaction": "CC(=O)OCNS(C)(=O)=O + propane (CCC) = CCCS(=O)(=O)NCOC(C)=O + methane (C)", "type": "reverse of the exchange of groups with methane", "reaction_enthalpy_ev": -0.164}
{"reaction": "CC(=O)OCNS(=O)(=O)CC(C)Cl + hydrogen chloride (Cl) = CCCS(=O)(=O)NCOC(C)=O + chlorine (ClCl)", "type": "reverse of the chlorination of a saturated carbon", "reaction_enthalpy_ev": 1.312}